# Calculated conformers (isolated molecules, atoms numbered as in the SMILES, hydrogens last, machine-learned potential, ±0.4 kJ/mol)

## COC(=O)C/C=C\Br

conformer  shape                                                   energy above the lowest (kJ/mol)
1          C1-O2-C3-O4 0°; O2-C3-C5-C6 -176°; C3-C5-C6-C7 168°     0.00
2          C1-O2-C3-O4 0°; O2-C3-C5-C6 176°; C3-C5-C6-C7 -157°     0.18
3          C1-O2-C3-O4 0°; O2-C3-C5-C6 50°; C3-C5-C6-C7 128°       4.69
4          C1-O2-C3-O4 0°; O2-C3-C5-C6 111°; C3-C5-C6-C7 115°      7.81
5          C1-O2-C3-O4 -179°; O2-C3-C5-C6 -179°; C3-C5-C6-C7 175°  30.43

## COC(=O)C/C=C/C#N

conformer  shape                                                energy above the lowest (kJ/mol)
1          C1-O2-C3-O4 0°; O2-C3-C5-C6 167°; C3-C5-C6-C7 -133°  0.00
2          C1-O2-C3-O4 0°; O2-C3-C5-C6 -52°; C3-C5-C6-C7 -118°  1.31
3          C1-O2-C3-O4 -1°; O2-C3-C5-C6 163°; C3-C5-C6-C7 2°    2.90

## COC(=O)C/C=C\C(C)(C)C

conformer  shape                                                                   energy above the lowest (kJ/mol)
1          C1-O2-C3-O4 1°; O2-C3-C5-C6 62°; C3-C5-C6-C7 110°; C6-C7-C8-C9 64°      0.00
2          C1-O2-C3-O4 1°; O2-C3-C5-C6 62°; C3-C5-C6-C7 106°; C6-C7-C8-C9 -176°    0.01
3          C1-O2-C3-O4 2°; O2-C3-C5-C6 81°; C3-C5-C6-C7 88°; C6-C7-C8-C9 137°      0.14
4          C1-O2-C3-O4 -1°; O2-C3-C5-C6 163°; C3-C5-C6-C7 -142°; C6-C7-C8-C9 -55°  0.50
5          C1-O2-C3-O4 0°; O2-C3-C5-C6 -179°; C3-C5-C6-C7 178°; C6-C7-C8-C9 -16°   1.77

## COC(=O)C/C=C\C(C)=O

conformer  shape                                                                  energy above the lowest (kJ/mol)
1          C1-O2-C3-O4 0°; O2-C3-C5-C6 177°; C3-C5-C6-C7 -177°; C6-C7-C8-C9 178°  0.00
2          C1-O2-C3-O4 3°; O2-C3-C5-C6 162°; C3-C5-C6-C7 -67°; C6-C7-C8-C9 -178°  4.24
3          C1-O2-C3-O4 1°; O2-C3-C5-C6 -35°; C3-C5-C6-C7 155°; C6-C7-C8-C9 -170°  8.49

## COC(=O)C/C=C\C(C)C

conformer  shape                                                                    energy above the lowest (kJ/mol)
1          C1-O2-C3-O4 1°; O2-C3-C5-C6 84°; C3-C5-C6-C7 88°; C6-C7-C8-C9 -110°      0.00
2          C1-O2-C3-O4 -1°; O2-C3-C5-C6 -81°; C3-C5-C6-C7 -87°; C6-C7-C8-C9 -126°   0.04
3          C1-O2-C3-O4 -2°; O2-C3-C5-C6 -83°; C3-C5-C6-C7 98°; C6-C7-C8-C9 125°     0.46
4          C1-O2-C3-O4 -1°; O2-C3-C5-C6 157°; C3-C5-C6-C7 -135°; C6-C7-C8-C9 -124°  1.53
5          C1-O2-C3-O4 0°; O2-C3-C5-C6 -169°; C3-C5-C6-C7 125°; C6-C7-C8-C9 -116°   1.73

## COC(=O)C/C=C/C1CC1

conformer  shape                                                                   energy above the lowest (kJ/mol)
1          C1-O2-C3-O4 1°; O2-C3-C5-C6 63°; C3-C5-C6-C7 113°; C6-C7-C8-C9 -146°    0.00
2          C1-O2-C3-O4 0°; O2-C3-C5-C6 -166°; C3-C5-C6-C7 128°; C6-C7-C8-C9 92°    3.14
3          C1-O2-C3-O4 -1°; O2-C3-C5-C6 -65°; C3-C5-C6-C7 -115°; C6-C7-C8-C9 -22°  4.37
4          C1-O2-C3-O4 -1°; O2-C3-C5-C6 -55°; C3-C5-C6-C7 -115°; C6-C7-C8-C9 -20°  4.47
5          C1-O2-C3-O4 1°; O2-C3-C5-C6 105°; C3-C5-C6-C7 -121°; C6-C7-C8-C9 91°    5.03